**Calculated conformers of O=C(N[C@H]1CCN[C@H]2CNN[C@@H]21)c1nnn[nH]1 (isolated molecules, atoms numbered as in the SMILES, hydrogens last, from a machine-learned potential, ±0.4 kJ/mol)**

conformer,shape,energy above the lowest (kJ/mol)
1,O1-C2-N3-C4 -6°; C2-N3-C4-C5 153°; O1-C2-C13-N14 -179°; N3 on C4 equatorial; C9 on C8 equatorial; N11 on C12 equatorial,0.0
2,O1-C2-N3-C4 -3°; C2-N3-C4-C5 77°; O1-C2-C13-N14 -179°; N3 on C4 equatorial; C9 on C8 equatorial; N11 on C12 equatorial,1.0
3,O1-C2-N3-C4 -1°; C2-N3-C4-C5 104°; O1-C2-C13-N14 -179°; N3 on C4 equatorial; C9 on C8 equatorial; N11 on C12 equatorial,4.9
4,O1-C2-N3-C4 0°; C2-N3-C4-C5 90°; O1-C2-C13-N14 -179°; N3 on C4 equatorial; C9 on C8 equatorial; N11 on C12 equatorial,4.9
5,O1-C2-N3-C4 2°; C2-N3-C4-C5 -64°; O1-C2-C13-N14 -179°; N3 on C4 equatorial; C9 on C8 equatorial; N11 on C12 equatorial,7.9